**Computed conformers (gas phase, atoms numbered as in the SMILES, hydrogens last, ±0.4 kJ/mol)**

CC(=O)[C@H]1NCC[C@@H]2CCCCC[C@H]21:

conformer	shape	ΔE (kJ/mol)
1	C1-C2-C4-N5 44°; C2 on C4 axial; C9 on C8 equatorial; C13 on C14 equatorial	0.0
2	C1-C2-C4-N5 177°	10.0
3	C1-C2-C4-N5 -8°	17.3

CC(=O)[C@H]1NCC[C@@H]2CCCCC[C@@H]21:

conformer	shape	ΔE (kJ/mol)
1	C1-C2-C4-N5 41°; C2 on C4 axial; C9 on C8 equatorial; C13 on C14 axial	0.0
2	C1-C2-C4-N5 -172°; C2 on C4 axial; C9 on C8 equatorial; C13 on C14 axial	9.2
3	C1-C2-C4-N5 39°; C2 on C4 axial; C9 on C8 equatorial; C13 on C14 axial	10.9
4	C1-C2-C4-N5 58°	12.1

CC(=O)[C@H]1NCCC[C@]1(C)CCO:

conformer	shape	ΔE (kJ/mol)
1	C1-C2-C4-N5 -20°; C8-C9-C11-C12 -58°; C9-C11-C12-O13 -64°; C11-C12-O13-H32 -33°; C2 on C4 equatorial; C10 on C9 axial; C11 on C9 equatorial; hydrogen bond O13-H···O3 1.97 Å	0.0
2	C1-C2-C4-N5 -22°; C8-C9-C11-C12 -68°; C9-C11-C12-O13 167°; C11-C12-O13-H32 168°; C2 on C4 equatorial; C10 on C9 axial; C11 on C9 equatorial	14.5
3	C1-C2-C4-N5 -21°; C8-C9-C11-C12 -67°; C9-C11-C12-O13 68°; C11-C12-O13-H32 62°; C2 on C4 equatorial; C10 on C9 axial; C11 on C9 equatorial	15.2
4	C1-C2-C4-N5 -21°; C8-C9-C11-C12 -68°; C9-C11-C12-O13 170°; C11-C12-O13-H32 -60°; C2 on C4 equatorial; C10 on C9 axial; C11 on C9 equatorial	16.2
5	C1-C2-C4-N5 -25°; C8-C9-C11-C12 59°; C9-C11-C12-O13 -78°; C11-C12-O13-H32 -173°; C2 on C4 equatorial; C10 on C9 axial; C11 on C9 equatorial	16.7

CC(=O)[C@H]1NCCC[C@@H]1C(=O)C[C@H]1[C@H](C#N)C[C@]2(N)S[C@H]12:

conformer	shape	ΔE (kJ/mol)
1	C1-C2-C4-N5 75°; C8-C9-C10-O11 -104°; C9-C10-C12-C13 32°; C10-C12-C13-C14 61°; C17-C18-N19-H40 180°; C2 on C4 equatorial; C10 on C9 equatorial	0.0
2	C1-C2-C4-N5 60°; C8-C9-C10-O11 -74°; C9-C10-C12-C13 -180°; C10-C12-C13-C14 71°; C17-C18-N19-H40 180°; C2 on C4 equatorial; C10 on C9 equatorial	0.5
3	C1-C2-C4-N5 41°; C8-C9-C10-O11 -81°; C9-C10-C12-C13 -63°; C10-C12-C13-C14 -178°; C17-C18-N19-H40 -63°; C2 on C4 axial; C10 on C9 axial	14.5
4	C1-C2-C4-N5 -174°; C8-C9-C10-O11 -160°; C9-C10-C12-C13 -172°; C10-C12-C13-C14 68°; C17-C18-N19-H40 -61°; C2 on C4 axial; C10 on C9 axial	16.7
5	C1-C2-C4-N5 45°; C8-C9-C10-O11 -15°; C9-C10-C12-C13 -90°; C10-C12-C13-C14 -50°; C17-C18-N19-H40 -179°	21.3

CC(=O)[C@H]1NCCC[C@@H]1C(=O)C[C@H]1[C@@H](C#N)C[C@]2(N)S[C@H]12:

conformer	shape	ΔE (kJ/mol)
1	C1-C2-C4-N5 40°; C8-C9-C10-O11 -153°; C9-C10-C12-C13 -176°; C10-C12-C13-C14 83°; C17-C18-N19-H40 -61°; C2 on C4 axial; C10 on C9 axial	0.0
2	C1-C2-C4-N5 39°; C8-C9-C10-O11 -124°; C9-C10-C12-C13 169°; C10-C12-C13-C14 178°; C17-C18-N19-H40 -61°; C2 on C4 axial; C10 on C9 axial	0.3
3	C1-C2-C4-N5 44°; C8-C9-C10-O11 -116°; C9-C10-C12-C13 154°; C10-C12-C13-C14 -55°; C17-C18-N19-H40 -62°; C2 on C4 axial; C10 on C9 axial	11.2
4	C1-C2-C4-N5 32°; C8-C9-C10-O11 -78°; C9-C10-C12-C13 -170°; C10-C12-C13-C14 87°; C17-C18-N19-H40 178°	12.1
5	C1-C2-C4-N5 39°; C8-C9-C10-O11 -125°; C9-C10-C12-C13 164°; C10-C12-C13-C14 177°; C17-C18-N19-H40 48°; C2 on C4 axial; C10 on C9 axial	15.6

CC(=O)[C@H]1NCc2cnccc2O1:

conformer	shape	ΔE (kJ/mol)
1	C1-C2-C4-N5 167°	0.0
2	C1-C2-C4-N5 62°	2.8
3	C1-C2-C4-N5 -142°	3.6
4	C1-C2-C4-N5 -73°	5.0
5	C1-C2-C4-N5 -163°	5.8